Bond dissociation enthalpies of CC#CC1CCC(S)CC1 (calculated, gas phase, 298.15 K, ±2 kJ/mol)

bond	radicals formed	bond dissociation enthalpy (kJ/mol)
C-C	[CH3] + [C]#CC1CCC(S)CC1	524
C-C	[C]#CC + SC1CC[CH]CC1	517
C-S	CC#CC1CC[CH]CC1 + [SH]	314
C-H	[CH2]C#CC1CCC(S)CC1 + [H]	380
C-H	CC#C[C]1CCC(S)CC1 + [H]	365
C-H	CC#CC1[CH]CC(S)CC1 + [H]	419
C-H	CC#CC1C[CH]C(S)CC1 + [H]	413
C-H	CC#CC1CC[C](S)CC1 + [H]	390
S-H	CC#CC1CCC([S])CC1 + [H]	366